Relaxed molecules, computed positions (bohr). Atoms in the order of the SMILES, hydrogens last

CO[P@](=O)(O)OCC#N

Bonds of each atom but hydrogen, with their lengths:
C1: O2 2.719, H10 2.055, H11 2.054, H12 2.048
O2: C1 2.719, P3 2.946
P3: O2 2.946, O4 2.753, O5 2.977, O6 2.996
O4: P3 2.753
O5: P3 2.977, H13 1.815
O6: P3 2.996, C7 2.691
C7: O6 2.691, C8 2.767, H14 2.059, H15 2.060
C8: C7 2.767, N9 2.182
N9: C8 2.182

Double bond: P3=O4
Triple bond: C8#N9

Angles: C1–O2–P3 118°, O2–P3–O4 118°, O2–P3–O5 103°, O2–P3–O6 102°, O4–P3–O5 115°, O4–P3–O6 114°, O5–P3–O6 103°, P3–O6–C7 118°, O6–C7–C8 108°, C7–C8–N9 179°

{"atoms": ["C", "O", "P", "O", "O", "O", "C", "C", "N", "H", "H", "H", "H", "H", "H"],
 "positions": [[-1.15, 2.129, -3.956], [0.085, -0.252, -3.511], [1.509, -0.626, -0.959], [3.323, 1.302, -0.202], [2.613, -3.378, -1.227], [-0.768, -0.997, 0.953], [-0.237, -0.82, 3.585], [-2.606, -0.304, 4.919], [-4.446, 0.104, 6.019], [-2.791, 2.297, -2.73], [0.159, 3.675, -3.618], [-1.738, 2.108, -5.918], [4.395, -3.347, -1.568], [1.104, 0.701, 3.944], [0.548, -2.597, 4.269]]}

O=C(CCF)[C@H](O)c1cccs1

Bonds of each atom but hydrogen, with their lengths:
O1: C2 2.290
C2: O1 2.290, C3 2.850, C6 2.890
C3: C2 2.850, C4 2.848, H13 2.068, H14 2.060
C4: C3 2.848, F5 2.623, H15 2.056, H16 2.056
F5: C4 2.623
C6: C2 2.890, O7 2.642, C8 2.833, H17 2.075
O7: C6 2.642, H18 1.830
C8: C6 2.833, C9 2.581, S12 3.250
C9: C8 2.581, C10 2.688, H19 2.042
C10: C9 2.688, C11 2.580, H20 2.038
C11: C10 2.580, S12 3.235, H21 2.036
S12: C8 3.250, C11 3.235

Double bond: O1=C2
Aromatic bonds: C8:C9, C8:S12, C9:C10, C10:C11, C11:S12

Angles: O1–C2–C3 123°, O1–C2–C6 119°, C3–C2–C6 118°, C2–C3–C4 112°, C3–C4–F5 109°, C2–C6–O7 110°, C2–C6–C8 111°, O7–C6–C8 112°, C6–C8–C9 128°, C6–C8–S12 121°, C9–C8–S12 111°, C8–C9–C10 113°, C9–C10–C11 112°, C10–C11–S12 112°, C8–S12–C11 92°

{"atoms": ["O", "C", "C", "C", "F", "C", "O", "C", "C", "C", "C", "S", "H", "H", "H", "H", "H", "H", "H", "H", "H"],
 "positions": [[-4.53, -1.136, 1.52], [-2.712, -0.332, 0.383], [-1.881, 2.389, 0.549], [-4.078, 4.157, 0.949], [-5.521, 4.217, -1.241], [-1.169, -2.135, -1.266], [-2.108, -4.592, -1.017], [1.582, -1.995, -0.604], [3.46, -0.771, -1.883], [5.827, -0.888, -0.615], [5.678, -2.2, 1.601], [2.69, -3.311, 2.153], [-0.573, 2.525, 2.145], [-0.818, 2.922, -1.133], [-3.431, 6.073, 1.322], [-5.286, 3.504, 2.479], [-1.375, -1.453, -3.215], [-3.642, -4.437, -0.032], [3.159, 0.165, -3.673], [7.553, -0.07, -1.326], [7.179, -2.627, 2.908]]}

C#C/C=C/OCCOC

Bonds of each atom but hydrogen, with their lengths:
C1: C2 2.282, H10 2.004
C2: C1 2.282, C3 2.691
C3: C2 2.691, C4 2.538, H11 2.039
C4: C3 2.538, O5 2.541, H12 2.043
O5: C4 2.541, C6 2.682
C6: O5 2.682, C7 2.850, H13 2.064, H14 2.064
C7: C6 2.850, O8 2.657, H15 2.070, H16 2.069
O8: C7 2.657, C9 2.665
C9: O8 2.665, H17 2.066, H18 2.065, H19 2.052

Double bond: C3=C4
Triple bond: C1#C2

Angles: C1–C2–C3 179°, C2–C3–C4 120°, C3–C4–O5 127°, C4–O5–C6 116°, O5–C6–C7 107°, C6–C7–O8 107°, C7–O8–C9 112°

{"atoms": ["C", "C", "C", "C", "O", "C", "C", "O", "C", "H", "H", "H", "H", "H", "H", "H", "H", "H", "H"],
 "positions": [[-9.355, 0.7, 2.81], [-7.188, 0.562, 2.108], [-4.646, 0.422, 1.236], [-2.841, -0.613, 2.69], [-0.378, -0.874, 2.122], [0.401, 0.046, -0.274], [3.198, -0.463, -0.477], [3.982, 0.461, -2.842], [6.589, 0.069, -3.229], [-11.255, 0.815, 3.438], [-4.235, 1.171, -0.615], [-3.26, -1.361, 4.544], [0.025, 2.07, -0.42], [-0.619, -0.929, -1.781], [3.559, -2.495, -0.317], [4.203, 0.492, 1.059], [7.706, 1.04, -1.788], [7.052, -1.943, -3.184], [7.053, 0.832, -5.076]]}

O=[N+]([O-])c1ccc([C@H]2N[C@H]2C2CCC2)cc1

Bonds of each atom but hydrogen, with their lengths:
O1: N2 2.312
N2: O1 2.312, O3 2.309, C4 2.772
O3: N2 2.309
C4: N2 2.772, C5 2.621, C16 2.618
C5: C4 2.621, C6 2.620, H17 2.037
C6: C5 2.620, C7 2.638, H18 2.044
C7: C6 2.638, C8 2.808, C15 2.634
C8: C7 2.808, N9 2.772, C10 2.820, H19 2.047
N9: C8 2.772, C10 2.775, H20 1.912
C10: C8 2.820, N9 2.775, C11 2.818, H21 2.054
C11: C10 2.818, C12 2.922, C14 2.921, H22 2.060
C12: C11 2.922, C13 2.920, H23 2.054, H24 2.061
C13: C12 2.920, C14 2.919, H25 2.057, H26 2.054
C14: C11 2.921, C13 2.919, H27 2.062, H28 2.054
C15: C7 2.634, C16 2.625, H29 2.041
C16: C4 2.618, C15 2.625, H30 2.038

Double bond: O1=N2
Aromatic bonds: C4:C5, C4:C16, C5:C6, C6:C7, C7:C15, C15:C16

Angles: O1–N2–O3 125°, O1–N2–C4 118°, O3–N2–C4 118°, N2–C4–C5 119°, N2–C4–C16 119°, C5–C4–C16 122°, C4–C5–C6 118°, C5–C6–C7 121°, C6–C7–C8 119°, C6–C7–C15 119°, C8–C7–C15 121°, C7–C8–N9 117°, C7–C8–C10 122°, N9–C8–C10 60°, C8–N9–C10 61°, C8–C10–N9 59°, C8–C10–C11 122°, N9–C10–C11 118°, C10–C11–C12 119°, C10–C11–C14 118°, C12–C11–C14 88°, C11–C12–C13 88°, C12–C13–C14 88°, C11–C14–C13 88°, C7–C15–C16 121°, C4–C16–C15 119°

{"atoms": ["O", "N", "O", "C", "C", "C", "C", "C", "N", "C", "C", "C", "C", "C", "C", "C", "H", "H", "H", "H", "H", "H", "H", "H", "H", "H", "H", "H", "H", "H"],
 "positions": [[-6.257, -6.58, -4.466], [-6.642, -4.481, -3.577], [-8.71, -3.694, -2.916], [-4.466, -2.789, -3.287], [-2.09, -3.657, -3.972], [-0.046, -2.042, -3.69], [-0.371, 0.396, -2.735], [1.875, 2.052, -2.425], [1.491, 4.51, -1.203], [2.999, 2.583, 0.106], [1.945, 1.499, 2.484], [2.741, 2.685, 5.033], [2.792, -0.009, 6.159], [3.027, -1.041, 3.439], [-2.786, 1.216, -2.076], [-4.854, -0.378, -2.344], [-1.879, -5.547, -4.703], [1.824, -2.683, -4.211], [3.202, 1.974, -3.982], [2.623, 5.826, -2.004], [5.035, 2.852, 0.115], [-0.109, 1.399, 2.361], [1.494, 4.081, 5.878], [4.644, 3.465, 4.904], [0.974, -0.504, 6.984], [4.284, -0.466, 7.495], [5.006, -1.238, 2.893], [2.018, -2.761, 2.946], [-3.018, 3.111, -1.355], [-6.739, 0.219, -1.852]]}